## Acidities (calculated, isolated molecules, 298.15 K, machine-learned potential, ±1.9 kJ/mol)

### C#CCC(C)C(C)C

ion formed,atom,deprotonation enthalpy (kJ/mol)
[C-]#CCC(C)C(C)C,C,1585

### O=C(CCO)c1ccccc1

ion formed,atom,deprotonation enthalpy (kJ/mol)
O=C([CH-]CO)c1ccccc1,C,1476
O=C(CC[O-])c1ccccc1,O,1529

### methylsulfinylacetylene (C#CS(C)=O)

ion formed,atom,deprotonation enthalpy (kJ/mol)
[C-]#CS(C)=O,C,1492
C#CS([CH2-])=O,C,1540